Distorted molecules: computed positions (Å), displacements from the relaxed shape (Å), forces (eV/Å, ±0.009) and work on the way back, half of force times distance (eV); atoms in the order of the SMILES, hydrogens last

CCCC[C@@H](Br)COC

Positions:
C1 0.585 -2.506 0.245
C2 -0.719 -2.173 0.841
C3 -0.797 -1.026 1.752
C4 -0.128 0.301 1.107
C5 -1.011 0.683 -0.140
Br6 -2.813 1.170 0.226
C7 -0.269 1.871 -1.014
O8 1.033 1.150 -1.301
C9 1.720 2.244 -1.842
H10 1.324 -2.908 1.255
H11 0.420 -3.645 -0.217
H12 0.936 -1.859 -0.362
H13 -1.506 -2.115 0.224
H14 -1.297 -3.002 1.488
H15 -1.904 -0.739 2.103
H16 -0.061 -1.198 2.582
H17 0.910 0.155 0.778
H18 -0.035 1.133 1.709
H19 -1.092 -0.177 -0.857
H20 -0.061 2.755 -0.330
H21 -0.657 2.226 -1.763
H22 2.626 1.786 -2.217
H23 2.057 3.289 -1.379
H24 1.279 2.802 -2.928

Displacements:
C1 0.146 0.152 -0.126
C2 0.183 0.030 -0.091
C3 0.009 -0.086 -0.034
C4 0.062 0.042 0.033
C5 -0.125 0.010 0.066
Br6 -0.104 -0.113 0.058
C7 -0.090 0.072 -0.086
O8 -0.040 -0.151 0.046
C9 -0.099 -0.045 0.182
H10 0.155 -0.121 0.083
H11 0.076 -0.034 -0.068
H12 0.088 0.077 -0.026
H13 0.104 -0.070 0.109
H14 0.031 -0.003 -0.057
H15 -0.104 -0.066 -0.045
H16 0.138 -0.043 -0.087
H17 0.065 0.112 -0.022
H18 0.131 0.015 -0.039
H19 -0.079 -0.010 0.028
H20 -0.012 0.100 -0.076
H21 0.110 0.097 0.028
H22 -0.128 -0.046 0.117
H23 0.027 0.150 -0.010
H24 -0.004 0.152 -0.021

Forces:
C1 -1.103 -10.112 6.448
C2 -1.577 -2.282 3.721
C3 1.076 3.873 1.695
C4 -2.077 -2.266 -2.315
C5 2.352 0.921 -2.136
Br6 -0.496 0.265 0.367
C7 4.324 -5.998 11.315
O8 -2.417 4.215 0.036
C9 2.325 2.498 -4.377
H10 -1.569 1.850 -3.118
H11 0.676 3.151 0.470
H12 2.886 4.221 -4.035
H13 -2.392 0.702 -3.470
H14 2.148 0.783 -1.028
H15 2.602 -0.879 -0.543
H16 -1.251 -0.095 -0.005
H17 -0.484 -0.533 -0.216
H18 -0.447 1.627 1.844
H19 0.131 0.738 0.790
H20 -0.051 -1.136 -0.475
H21 -4.339 2.803 -8.327
H22 0.511 0.284 -0.058
H23 -1.187 -2.584 0.675
H24 0.359 -2.043 2.739

Work:
C1 1.255
C2 0.348
C3 0.191
C4 0.150
C5 0.213
Br6 -0.021
C7 0.897
O8 0.269
C9 0.570
H10 0.363
H11 0.044
H12 -0.342
H13 0.338
H14 -0.061
H15 0.094
H16 0.084
H17 0.043
H18 0.053
H19 -0.002
H20 0.038
H21 0.219
H22 0.043
H23 0.213
H24 0.185

Sum of the work: 5.183 eV. Energy above the relaxed shape: 5.311 eV

OCCc1cc(CF)no1

Positions:
O1 -1.689 2.840 -0.952
C2 -1.892 1.813 0.090
C3 -0.918 1.264 0.960
C4 0.128 0.374 0.411
C5 0.221 -0.987 0.582
C6 1.283 -1.488 -0.257
C7 1.791 -2.426 -0.597
F8 1.050 -3.515 -0.552
N9 1.390 -0.020 -1.226
O10 0.583 0.652 -0.647
H11 -0.791 2.283 -1.438
H12 -2.518 0.845 -0.392
H13 -2.825 2.444 0.525
H14 -0.594 2.062 1.370
H15 -1.461 0.705 1.859
H16 -0.075 -1.607 1.482
H17 2.518 -2.620 -1.391
H18 2.861 -2.696 0.227

Displacements:
O1 -0.202 0.157 -0.015
C2 0.115 0.020 0.064
C3 0.031 -0.035 -0.051
C4 0.127 0.037 0.016
C5 -0.141 -0.049 -0.093
C6 -0.004 -0.224 0.096
C7 -0.256 0.102 -0.043
F8 -0.125 0.089 -0.033
N9 -0.074 0.252 -0.040
O10 -0.073 -0.106 0.064
H11 -0.001 0.052 -0.019
H12 -0.022 -0.092 0.057
H13 -0.059 0.093 -0.045
H14 -0.188 -0.100 -0.029
H15 -0.029 -0.095 0.008
H16 -0.091 -0.046 0.004
H17 -0.031 -0.109 0.128
H18 0.084 -0.023 -0.014

Forces:
O1 5.958 -4.639 -1.187
C2 -9.149 0.316 -3.732
C3 -1.281 -4.942 1.847
C4 -6.495 -3.252 7.056
C5 3.121 -3.661 2.081
C6 -14.649 29.571 6.050
C7 17.302 -23.397 -6.120
F8 -1.996 -3.179 0.247
N9 4.603 -8.501 -2.110
O10 0.775 9.156 -4.869
H11 -3.747 3.119 1.277
H12 1.554 2.342 0.615
H13 2.268 -2.015 0.480
H14 3.498 5.240 3.442
H15 0.967 0.966 -2.103
H16 -0.011 1.154 -1.294
H17 -0.613 1.298 -0.834
H18 -2.105 0.422 -0.843

Work:
O1 0.957
C2 0.642
C3 -0.020
C4 0.416
C5 0.227
C6 2.992
C7 3.276
F8 0.021
N9 1.199
O10 0.669
H11 -0.071
H12 0.107
H13 0.171
H14 0.641
H15 0.068
H16 0.029
H17 0.115
H18 0.087

Sum of the work: 11.529 eV. Energy above the relaxed shape: 11.643 eV